## Calculated bond dissociation enthalpy by substituent (isolated molecules, 298.15 K, ±0.5 kcal/mol)

substituent: molecule, product, bond dissociation enthalpy (kcal/mol)
cyano: CCCC(O)(C#N)OC, [CH2]CC + CO[C](O)C#N, 82.0
silyl: CCCC(O)([SiH3])OC, [CH2]CC + CO[C](O)[SiH3], 82.6
mercapto: CCCC(O)(S)OC, [CH2]CC + CO[C](O)S, 85.5
aminomethyl: CCCC(O)(CN)OC, [CH2]CC + CO[C](O)CN, 87.4
bromo: CCCC(O)(Br)OC, [CH2]CC + CO[C](O)Br, 87.6
H: CCCC(O)OC, [CH2]CC + CO[CH]O, 89.1